Bond strengths, calculated (gas phase, 298.15 K, machine-learned potential, ±0.03 eV):

**CC(=O)c1cccc(C(=O)CF)c1**

| bond | radicals formed | bond dissociation enthalpy (eV) |
| --- | --- | --- |
| C-C | [CH3] + O=[C]c1cccc(C(=O)CF)c1 | 3.719 |
| C-C | C[C]=O + O=C(CF)c1c[c]ccc1 | 4.247 |
| C-C | CC(=O)c1c[c]ccc1 + O=[C]CF | 4.234 |
| C-C | CC(=O)c1cccc([C]=O)c1 + [CH2]F | 3.555 |
| C-F | [CH2]C(=O)c1cccc(C(C)=O)c1 + [F] | 4.445 |
| C-H | [CH2]C(=O)c1cccc(C(=O)CF)c1 + [H] | 4.188 |
| C-H | CC(=O)c1[c]ccc(C(=O)CF)c1 + [H] | 4.873 |
| C-H | CC(=O)c1c[c]cc(C(=O)CF)c1 + [H] | 4.905 |
| C-H | CC(=O)c1cc[c]c(C(=O)CF)c1 + [H] | 4.856 |
| C-H | CC(=O)c1cccc(C(=O)[CH]F)c1 + [H] | 3.932 |
| C-H | CC(=O)c1[c]c(C(=O)CF)ccc1 + [H] | 4.829 |

**CC(=O)c1cccc(C(=O)CO)c1**

| bond | radicals formed | bond dissociation enthalpy (eV) |
| --- | --- | --- |
| C-C | [CH3] + O=[C]c1cccc(C(=O)CO)c1 | 3.719 |
| C-C | C[C]=O + O=C(CO)c1c[c]ccc1 | 4.243 |
| C-C | CC(=O)c1c[c]ccc1 + O=[C]CO | 4.368 |
| C-C | CC(=O)c1cccc([C]=O)c1 + [CH2]O | 3.604 |
| C-O | [CH2]C(=O)c1cccc(C(C)=O)c1 + [OH] | 3.910 |
| C-H | [CH2]C(=O)c1cccc(C(=O)CO)c1 + [H] | 4.186 |
| C-H | CC(=O)c1[c]ccc(C(=O)CO)c1 + [H] | 4.864 |
| C-H | CC(=O)c1c[c]cc(C(=O)CO)c1 + [H] | 4.909 |
| C-H | CC(=O)c1cc[c]c(C(=O)CO)c1 + [H] | 4.868 |
| C-H | CC(=O)c1cccc(C(=O)[CH]O)c1 + [H] | 3.480 |
| O-H | CC(=O)c1cccc(C(=O)C[O])c1 + [H] | 4.738 |
| C-H | CC(=O)c1[c]c(C(=O)CO)ccc1 + [H] | 4.835 |

**CC(=O)c1cccc(C(=O)CS)c1**

| bond | radicals formed | bond dissociation enthalpy (eV) |
| --- | --- | --- |
| C-C | [CH3] + O=[C]c1cccc(C(=O)CS)c1 | 3.708 |
| C-C | C[C]=O + O=C(CS)c1c[c]ccc1 | 4.245 |
| C-C | CC(=O)c1c[c]ccc1 + O=[C]CS | 4.244 |
| C-C | CC(=O)c1cccc([C]=O)c1 + [CH2]S | 3.345 |
| C-S | [CH2]C(=O)c1cccc(C(C)=O)c1 + [SH] | 2.945 |
| C-H | [CH2]C(=O)c1cccc(C(=O)CS)c1 + [H] | 4.190 |
| C-H | CC(=O)c1[c]ccc(C(=O)CS)c1 + [H] | 4.859 |
| C-H | CC(=O)c1c[c]cc(C(=O)CS)c1 + [H] | 4.900 |
| C-H | CC(=O)c1cc[c]c(C(=O)CS)c1 + [H] | 4.861 |
| C-H | CC(=O)c1cccc(C(=O)[CH]S)c1 + [H] | 3.500 |
| S-H | CC(=O)c1cccc(C(=O)C[S])c1 + [H] | 3.792 |
| C-H | CC(=O)c1[c]c(C(=O)CS)ccc1 + [H] | 4.797 |

**CC(=O)c1cccc(C(=O)Cc2ccccc2)c1**

| bond | radicals formed | bond dissociation enthalpy (eV) |
| --- | --- | --- |
| C-C | [CH3] + O=[C]c1cccc(C(=O)Cc2ccccc2)c1 | 3.710 |
| C-C | C[C]=O + O=C(Cc1ccccc1)c1c[c]ccc1 | 4.262 |
| C-C | CC(=O)c1c[c]ccc1 + O=[C]Cc1ccccc1 | 4.288 |
| C-C | CC(=O)c1cccc([C]=O)c1 + [CH2]c1ccccc1 | 3.150 |
| C-C | [CH2]C(=O)c1cccc(C(C)=O)c1 + [c]1ccccc1 | 4.222 |
| C-H | [CH2]C(=O)c1cccc(C(=O)Cc2ccccc2)c1 + [H] | 4.185 |
| C-H | CC(=O)c1[c]ccc(C(=O)Cc2ccccc2)c1 + [H] | 4.859 |
| C-H | CC(=O)c1c[c]cc(C(=O)Cc2ccccc2)c1 + [H] | 4.890 |
| C-H | CC(=O)c1cc[c]c(C(=O)Cc2ccccc2)c1 + [H] | 4.855 |
| C-H | CC(=O)c1cccc(C(=O)[CH]c2ccccc2)c1 + [H] | 3.651 |
| C-H | CC(=O)c1cccc(C(=O)Cc2[c]cccc2)c1 + [H] | 4.877 |
| C-H | CC(=O)c1cccc(C(=O)Cc2c[c]ccc2)c1 + [H] | 4.891 |
| C-H | CC(=O)c1cccc(C(=O)Cc2cc[c]cc2)c1 + [H] | 4.898 |
| C-H | CC(=O)c1[c]c(C(=O)Cc2ccccc2)ccc1 + [H] | 4.793 |

**CC(C)(C)CC(=O)c1cccc(C#N)c1**

| bond | radicals formed | bond dissociation enthalpy (eV) |
| --- | --- | --- |
| C-C | [CH3] + C[C](C)CC(=O)c1cccc(C#N)c1 | 3.732 |
| C-C | C[C](C)C + [CH2]C(=O)c1cccc(C#N)c1 | 3.494 |
| C-C | [CH2]C(C)(C)C + N#Cc1cccc([C]=O)c1 | 3.681 |
| C-C | CC(C)(C)C[C]=O + N#Cc1c[c]ccc1 | 4.188 |
| C-C | CC(C)(C)CC(=O)c1c[c]ccc1 + [C]#N | 5.766 |
| C-H | [CH2]C(C)(C)CC(=O)c1cccc(C#N)c1 + [H] | 4.456 |
| C-H | CC(C)(C)[CH]C(=O)c1cccc(C#N)c1 + [H] | 3.994 |
| C-H | CC(C)(C)CC(=O)c1[c]ccc(C#N)c1 + [H] | 4.865 |
| C-H | CC(C)(C)CC(=O)c1c[c]cc(C#N)c1 + [H] | 4.915 |
| C-H | CC(C)(C)CC(=O)c1cc[c]c(C#N)c1 + [H] | 4.974 |
| C-H | CC(C)(C)CC(=O)c1[c]c(C#N)ccc1 + [H] | 4.903 |

**CC(C)(C)CC(=O)c1cccc(C(F)(F)F)c1**

| bond | radicals formed | bond dissociation enthalpy (eV) |
| --- | --- | --- |
| C-C | [CH3] + C[C](C)CC(=O)c1cccc(C(F)(F)F)c1 | 3.730 |
| C-C | C[C](C)C + [CH2]C(=O)c1cccc(C(F)(F)F)c1 | 3.493 |
| C-C | [CH2]C(C)(C)C + O=[C]c1cccc(C(F)(F)F)c1 | 3.668 |
| C-C | CC(C)(C)C[C]=O + FC(F)(F)c1c[c]ccc1 | 4.194 |
| C-C | CC(C)(C)CC(=O)c1c[c]ccc1 + F[C](F)F | 4.772 |
| C-F | CC(C)(C)CC(=O)c1cccc([C](F)F)c1 + [F] | 5.171 |
| C-H | [CH2]C(C)(C)CC(=O)c1cccc(C(F)(F)F)c1 + [H] | 4.442 |
| C-H | CC(C)(C)[CH]C(=O)c1cccc(C(F)(F)F)c1 + [H] | 3.997 |
| C-H | CC(C)(C)CC(=O)c1[c]ccc(C(F)(F)F)c1 + [H] | 4.862 |
| C-H | CC(C)(C)CC(=O)c1c[c]cc(C(F)(F)F)c1 + [H] | 4.912 |
| C-H | CC(C)(C)CC(=O)c1cc[c]c(C(F)(F)F)c1 + [H] | 4.958 |
| C-H | CC(C)(C)CC(=O)c1[c]c(C(F)(F)F)ccc1 + [H] | 4.881 |

**CC(C)(C)CC(=O)c1cccc(C(N)=O)c1**

| bond | radicals formed | bond dissociation enthalpy (eV) |
| --- | --- | --- |
| C-C | [CH3] + C[C](C)CC(=O)c1cccc(C(N)=O)c1 | 3.727 |
| C-C | C[C](C)C + [CH2]C(=O)c1cccc(C(N)=O)c1 | 3.491 |
| C-C | [CH2]C(C)(C)C + NC(=O)c1cccc([C]=O)c1 | 3.658 |
| C-C | CC(C)(C)C[C]=O + NC(=O)c1c[c]ccc1 | 4.212 |
| C-C | CC(C)(C)CC(=O)c1c[c]ccc1 + N[C]=O | 4.371 |
| C-N | CC(C)(C)CC(=O)c1cccc([C]=O)c1 + [NH2] | 4.276 |
| C-H | [CH2]C(C)(C)CC(=O)c1cccc(C(N)=O)c1 + [H] | 4.433 |
| C-H | CC(C)(C)[CH]C(=O)c1cccc(C(N)=O)c1 + [H] | 4.001 |
| C-H | CC(C)(C)CC(=O)c1[c]ccc(C(N)=O)c1 + [H] | 4.838 |
| C-H | CC(C)(C)CC(=O)c1c[c]cc(C(N)=O)c1 + [H] | 4.909 |
| C-H | CC(C)(C)CC(=O)c1cc[c]c(C(N)=O)c1 + [H] | 4.827 |
| N-H | CC(C)(C)CC(=O)c1cccc(C([NH])=O)c1 + [H] | 4.804 |
| C-H | CC(C)(C)CC(=O)c1[c]c(C(N)=O)ccc1 + [H] | 4.774 |

**CC(C)(C)CC(=O)c1cccc(C2CC2)c1**

| bond | radicals formed | bond dissociation enthalpy (eV) |
| --- | --- | --- |
| C-C | [CH3] + C[C](C)CC(=O)c1cccc(C2CC2)c1 | 3.724 |
| C-C | C[C](C)C + [CH2]C(=O)c1cccc(C2CC2)c1 | 3.489 |
| C-C | [CH2]C(C)(C)C + O=[C]c1cccc(C2CC2)c1 | 3.627 |
| C-C | CC(C)(C)C[C]=O + [c]1cccc(C2CC2)c1 | 4.200 |
| C-C | CC(C)(C)CC(=O)c1c[c]ccc1 + [CH]1CC1 | 4.899 |
| C-H | [CH2]C(C)(C)CC(=O)c1cccc(C2CC2)c1 + [H] | 4.442 |
| C-H | CC(C)(C)[CH]C(=O)c1cccc(C2CC2)c1 + [H] | 4.008 |
| C-H | CC(C)(C)CC(=O)c1[c]ccc(C2CC2)c1 + [H] | 4.848 |
| C-H | CC(C)(C)CC(=O)c1c[c]cc(C2CC2)c1 + [H] | 4.885 |
| C-H | CC(C)(C)CC(=O)c1cc[c]c(C2CC2)c1 + [H] | 4.873 |
| C-H | CC(C)(C)CC(=O)c1cccc([C]2CC2)c1 + [H] | 4.253 |
| C-H | CC(C)(C)CC(=O)c1cccc(C2[CH]C2)c1 + [H] | 4.696 |
| C-H | CC(C)(C)CC(=O)c1[c]c(C2CC2)ccc1 + [H] | 4.851 |